# Geometry, computed (gas phase, Å, at the energy minimum)

## N[C@@H]1CCC[C@@H]2SCC[C@@]12NO, C8H16N2OS

Rotational constants (GHz): 1.115, 0.839, 0.598

28
C8H16N2OS
H 1.6427 -1.7984 2.4538
H -1.2665 3.4693 -0.7659
H 0.9940 -2.1834 -2.1333
H -1.7323 -1.4243 -1.5509
C -1.4202 2.4454 -0.4367
C -0.5471 1.4538 -1.2096
H 0.7940 0.5026 3.0379
N -1.4922 -0.4853 0.0563
H 1.1857 1.4168 0.7702
H -2.4745 2.1987 -0.5426
H 1.9207 -2.3591 0.0366
N 0.3437 -1.4355 -1.9265
H 0.4071 1.9167 -1.4708
H -1.0504 1.1393 -2.1215
H 0.3350 -0.8265 -2.7356
H 1.7052 -0.1149 -0.9433
H -2.1084 0.1159 0.5952
C 0.4461 -0.0233 2.1481
O -2.2580 -0.7245 -1.1388
C 1.4956 -1.0375 1.6872
H 2.4534 -0.5225 1.5672
C 0.2235 0.9562 1.0106
H -0.4874 -0.5259 2.4003
C 0.7993 -0.7024 -0.7375
H 0.2229 -2.3251 0.5139
C -0.2796 0.2811 -0.2687
S -0.9614 2.2996 1.3350
C 1.1091 -1.7068 0.3694

## N[C@@H]1CCCC[C@@]1(N)S(N)(=O)=O, C6H15N3O2S

Rotational constants (GHz): 1.345, 0.706, 0.604

27
C6H15N3O2S
H 0.2663 1.6475 -2.7249
H 2.3943 0.5563 0.1724
N 0.0571 1.4574 1.2534
H 2.6483 -1.0832 -0.4189
H 0.9706 2.1794 -1.2014
C 0.5458 1.3209 -1.7227
H -1.1601 0.0313 -1.5452
H -3.2393 -1.1984 -0.4226
C -0.3683 0.3633 0.4270
H -0.6952 2.1123 1.4205
C 1.5748 0.2020 -1.7864
H 0.2784 -1.5980 -0.1089
H -1.4373 1.6508 -0.9091
H 2.4741 0.5367 -2.3042
H -2.5471 -2.3517 0.5767
O -2.8835 0.7639 1.0857
C -0.7017 0.8497 -0.9862
S -1.9268 -0.3022 1.1350
N -2.4111 -1.4816 0.0817
H 0.4361 -1.5241 2.2912
N 1.1515 -1.0362 1.7697
H 1.1686 -0.6356 -2.3616
C 0.7135 -0.7343 0.4108
O -1.6465 -0.9640 2.3775
H 1.9830 -1.6097 1.7427
H 0.4246 1.1082 2.1296
C 1.9298 -0.2609 -0.3818

## N[C@@H]1CCCC[C@]1(N)S(N)(=O)=O, C6H15N3O2S

Rotational constants (GHz): 1.184, 0.812, 0.716

27
C6H15N3O2S
H -0.1843 -1.7746 -2.1903
H -0.1599 -2.6590 0.0557
N 0.2433 -0.8673 -2.0486
H 0.4143 1.9424 1.4548
H 2.8961 -2.3730 0.2964
H -1.2245 2.2822 1.9868
O 2.1838 0.5231 0.4240
C -0.5069 -0.1119 -1.0402
H -0.7581 3.2527 -0.2784
H 0.8353 1.5648 -1.1293
C -0.2345 1.3777 -1.2015
C -0.2348 -0.6523 0.3762
H -1.5880 -0.2656 -1.1486
H -0.6354 -0.1019 2.4120
C -0.6357 1.7330 1.2514
C -0.9869 2.1939 -0.1577
H -0.5579 1.6682 -2.2046
S 1.5498 -0.7077 0.7934
H -1.9871 0.0583 1.2954
H 2.2256 -1.6526 -1.0924
N -0.7794 -1.9898 0.4972
H -2.0638 2.0798 -0.3159
H -0.8209 -2.2474 1.4762
C -0.9166 0.2440 1.4163
N 2.0811 -1.9598 -0.1379
O 1.6648 -1.1750 2.1443
H 0.1805 -0.3822 -2.9346

## N[C@@H]1CCCC[C@@H]1C(=O)CON[C@@H](Cc1cnccn1)OCCO, C16H26N4O4

Rotational constants (GHz): 0.284, 0.203, 0.143

50
C16H26N4O4
C -1.9201 -0.5296 -0.5157
C -3.0002 0.4221 0.0098
H -3.5807 -1.0101 1.5154
H 4.1126 -0.8594 -0.3471
H -0.6148 1.7398 0.5048
H -1.3381 -0.2162 2.1545
H -3.8697 0.2338 -0.6342
C 2.1499 2.7533 1.8573
C 3.0742 -0.8505 -0.0204
O -0.0399 -1.1097 -1.9295
H 1.7495 -5.2545 -2.0746
H -2.4835 0.1622 3.4253
H -1.2991 3.3350 0.7823
H 1.9059 3.6958 2.3291
H -0.5859 0.8393 -1.5249
O -1.7894 -1.6289 -0.0243
H -2.2045 3.3592 -1.4110
C -2.6938 1.9242 -0.0452
H 3.2034 3.6245 0.1935
C 2.1907 -1.0105 -1.2622
N 0.8325 -1.1075 -0.7949
H -0.9447 2.0759 2.9231
N 1.7322 1.6401 2.4656
H -1.6337 -0.0714 -2.5984
C -3.3515 0.0510 1.4541
H 2.9201 -1.6806 0.6706
N -2.4666 2.3814 -1.4150
H -4.2481 0.6045 1.7445
C 2.0453 0.4974 1.8618
H -3.5733 2.4126 0.3971
C 2.7699 0.4461 0.6676
C 2.6333 -3.3670 -1.6378
H 0.6566 -2.0056 -0.3478
H 1.6168 -4.0652 -3.3785
H 3.6146 -3.7881 -1.8670
C -1.8135 1.8756 2.2962
C 2.8689 2.7133 0.6715
O 0.2626 -3.9249 -1.8082
H -2.6358 2.4959 2.6659
H 2.2626 -0.1052 -1.8622
H -3.3220 2.3142 -1.9530
C -2.2038 0.4039 2.3993
H -0.0115 -3.0537 -2.1209
C -1.0338 -0.1371 -1.6901
H 1.7082 -0.4164 2.3356
C 1.5572 -4.2041 -2.2956
C -1.5106 2.2644 0.8514
O 2.6225 -2.0337 -2.1327
H 2.4952 -3.3998 -0.5542
N 3.1839 1.5646 0.0693